## Geometry of N#Cc1nncc(O[C@@H]2[C@@H](C#N)Sc3nnnc(Cl)c3[C@@H]2S)n1, C11H5ClN8OS2, calculated (isolated molecules, Å, at the energy minimum)

Rotational constants (GHz): 0.281, 0.167, 0.129

28
N#Cc1nncc(O[C@@H]2[C@@H](C#N)Sc3nnnc(Cl)c3[C@@H]2S)n1
C 0.165 -0.786 -0.274
C -2.399 1.733 3.039
S -0.174 -1.803 -2.832
S 2.529 0.603 -0.879
C -1.339 0.755 3.126
C 0.708 0.554 -0.759
C -0.008 2.187 -2.573
N -3.241 2.520 2.943
H 2.761 0.522 0.437
N -0.962 0.415 4.343
N -0.849 0.309 1.952
N -0.471 2.491 -3.778
H 1.346 -1.717 3.464
H -0.922 -0.730 -0.203
C 0.111 -0.570 2.082
C 0.560 -0.984 3.354
C -0.201 -0.071 -3.052
N 0.026 -0.492 4.449
C 0.581 -1.941 -1.177
O 0.707 -1.106 1.015
C 0.169 0.886 -2.116
N -0.203 -4.224 -0.168
C 0.147 -3.218 -0.616
N -0.794 1.511 -4.610
Cl 0.369 3.521 -1.567
H 1.667 -1.943 -1.269
H 0.389 1.325 -0.062
N -0.673 0.253 -4.267